# Computed reaction enthalpies from bond strengths (isolated molecules, 298.15 K, bond dissociation enthalpies in kcal/mol, machine-learned potential, ±0.4 kcal/mol)

Cc1cncs1 + hydrogen chloride, Cl -> Clc1cncs1 + methane, C: ΔH 10.2 kcal/mol
  broken: C-C in Cc1cncs1 109.5, Cl-H in hydrogen chloride, Cl 103.0
  formed: C-Cl in Clc1cncs1 97.6, C-H in methane, C 104.7